**Conformers, calculated (gas phase, atoms numbered as in the SMILES, hydrogens last, machine-learned potential, ±0.004 eV)**

**CN(C/C=N\O)c1ccc(NC(=O)c2ccccc2)cc1**

conformer	shape	energy above the lowest (eV)
1	C1-N2-C3-C4 82°; N2-C3-C4-N5 140°; C4-N5-O6-H28 -178°; C1-N2-C7-C8 -164°; C9-C10-N11-C12 178°	0.000
2	C1-N2-C3-C4 -130°; N2-C3-C4-N5 -177°; C4-N5-O6-H28 179°; C1-N2-C7-C8 -166°; C9-C10-N11-C12 -8°	0.006
3	C1-N2-C3-C4 77°; N2-C3-C4-N5 -168°; C4-N5-O6-H28 179°; C1-N2-C7-C8 -173°; C9-C10-N11-C12 -171°	0.011
4	C1-N2-C3-C4 73°; N2-C3-C4-N5 -107°; C4-N5-O6-H28 -179°; C1-N2-C7-C8 9°; C9-C10-N11-C12 172°	0.020

**C[C@@](CBr)(C[N+](=O)[O-])c1cccc2c1O[C@@](C)(NN)SC2**

conformer	shape	energy above the lowest (eV)
1	C1-C2-C3-Br4 -72°; C1-C2-C5-N6 -76°; C2-C5-N6-O7 -97°; C1-C2-C9-C10 -3°; O15-C16-N18-N19 -58°; hydrogen bond N19-H···O7 2.28 Å	0.000
2	C1-C2-C3-Br4 -68°; C1-C2-C5-N6 80°; C2-C5-N6-O7 -73°; C1-C2-C9-C10 0°; O15-C16-N18-N19 53°	0.043
3	C1-C2-C3-Br4 -69°; C1-C2-C5-N6 66°; C2-C5-N6-O7 86°; C1-C2-C9-C10 -1°; O15-C16-N18-N19 169°	0.067
4	C1-C2-C3-Br4 57°; C1-C2-C5-N6 -179°; C2-C5-N6-O7 -99°; C1-C2-C9-C10 -10°; O15-C16-N18-N19 -63°; hydrogen bond N19-H···O8 2.11 Å	0.085

**C[C@@](CBr)(C[N+](=O)[O-])c1cccc2c1O[C@](C)(NN)SC2**

conformer	shape	energy above the lowest (eV)
1	C1-C2-C3-Br4 72°; C1-C2-C5-N6 73°; C2-C5-N6-O7 96°; C1-C2-C9-C10 -1°; O15-C16-N18-N19 57°	0.000
2	C1-C2-C3-Br4 -53°; C1-C2-C5-N6 165°; C2-C5-N6-O7 68°; C1-C2-C9-C10 122°; O15-C16-N18-N19 -54°	0.074
3	C1-C2-C3-Br4 -175°; C1-C2-C5-N6 -51°; C2-C5-N6-O7 -80°; C1-C2-C9-C10 -119°; O15-C16-N18-N19 -171°	0.104
4	C1-C2-C3-Br4 64°; C1-C2-C5-N6 73°; C2-C5-N6-O7 96°; C1-C2-C9-C10 1°; O15-C16-N18-N19 176°	0.105
5	C1-C2-C3-Br4 43°; C1-C2-C5-N6 -74°; C2-C5-N6-O7 -92°; C1-C2-C9-C10 4°; O15-C16-N18-N19 63°; hydrogen bond N19-H···O7 2.30 Å	0.140

**CC(C)[C@@H](N)C(=O)NCCO**

conformer	shape	energy above the lowest (eV)
1	C1-C2-C4-N5 63°; C2-C4-N5-H20 -79°; C2-C4-C6-O7 41°; C4-C6-N8-C9 -172°; C6-N8-C9-C10 -70°; hydrogen bond N8-H···N5 2.11 Å; hydrogen bond O11-H···O7 1.84 Å	0.000
2	C1-C2-C4-N5 -67°; C2-C4-N5-H20 -160°; C2-C4-C6-O7 76°; C4-C6-N8-C9 -178°; C6-N8-C9-C10 -70°; hydrogen bond O11-H···O7 1.85 Å	0.029
3	C1-C2-C4-N5 -174°; C2-C4-N5-H20 -170°; C2-C4-C6-O7 90°; C4-C6-N8-C9 173°; C6-N8-C9-C10 68°; hydrogen bond O11-H···O7 1.85 Å	0.057
4	C1-C2-C4-N5 159°; C2-C4-N5-H20 35°; C2-C4-C6-O7 47°; C4-C6-N8-C9 176°; C6-N8-C9-C10 66°; hydrogen bond N8-H···N5 2.08 Å; hydrogen bond O11-H···O7 1.84 Å	0.076
5	C1-C2-C4-N5 -62°; C2-C4-N5-H20 43°; C2-C4-C6-O7 42°; C4-C6-N8-C9 -174°; C6-N8-C9-C10 86°	0.092

**C#CC[C@H]1C=C[C@@H](CC#N)C=C1**

conformer	shape	energy above the lowest (eV)
1	C2-C3-C4-C5 173°; C6-C7-C8-C9 62°	0.000
2	C2-C3-C4-C5 -63°; C6-C7-C8-C9 -176°	0.011
3	C2-C3-C4-C5 174°; C6-C7-C8-C9 -60°	0.022
4	C2-C3-C4-C5 173°; C6-C7-C8-C9 -175°	0.028
5	C2-C3-C4-C5 -63°; C6-C7-C8-C9 63°	0.068

**C[P@@H]CC1CC1**

conformer	shape	energy above the lowest (eV)
1	C1-P2-C3-C4 49°; P2-C3-C4-C5 -162°	0.000
2	C1-P2-C3-C4 53°; P2-C3-C4-C5 81°	0.002
3	C1-P2-C3-C4 -77°; P2-C3-C4-C5 161°	0.002
4	C1-P2-C3-C4 171°; P2-C3-C4-C5 -156°	0.003
5	C1-P2-C3-C4 -74°; P2-C3-C4-C5 -151°	0.012